Dissociation curves, calculated (gas phase, molecules kept rigid in the shapes that they have in contact, zero with the same shapes far apart, from a machine-learned potential, ±0.4 kJ/mol):

O=C1CC[C@@H]1F and trimethylamine (CN(C)C), C···N

distance (Å): interaction energy (kJ/mol)
- 2.52: -14.8
- 2.72: -27.3
- 2.92: -30.2
- 3.12: -28.5
- 3.32: -25.1
- 3.62: -19.4
- 3.92: -14.5
- 4.42: -8.7
- 4.92: -5.2
- 5.92: -2.0
- 6.92: -1.0
- 8.92: -0.3

FC(F)CS and acetone (CC(C)=O), S···O

- 3.07: -9.2
- 3.27: -19.6
- 3.47: -21.9
- 3.67: -20.6
- 3.87: -18.0
- 4.17: -13.9
- 4.47: -10.4
- 4.97: -6.4
- 5.47: -4.1
- 6.47: -1.8
- 7.47: -0.9
- 9.47: -0.3

OC[C@@H]1CS1 and acetonitrile (CC#N), O···C

- 2.83: -14.0
- 3.03: -21.3
- 3.23: -23.0
- 3.43: -22.0
- 3.63: -19.7
- 3.93: -15.9
- 4.23: -12.5
- 4.73: -8.3
- 5.23: -5.6
- 6.23: -2.8
- 7.23: -1.7
- 9.23: -0.7

benzene (c1ccccc1) and hydroxylamine (NO), C···H

- 2.13: -7.8
- 2.33: -13.4
- 2.53: -14.7
- 2.73: -14.0
- 2.93: -12.4
- 3.23: -9.7
- 3.53: -7.4
- 4.03: -4.6
- 4.53: -2.8
- 5.53: -1.1
- 6.53: -0.4
- 8.53: -0.1